Effects of one substituent, calculated (isolated molecules, 298.15 K, ±0.6 kcal/mol):

Bond dissociation enthalpy:

| substituent | molecule | product | bond dissociation enthalpy (kcal/mol) |
| --- | --- | --- | --- |
| dimethylphosphino | CP(C)c1ncccc1C(F)(F)F | CP(C)c1n[c]ccc1C(F)(F)F + [H] | 107.2 |
| 2-thienyl | FC(F)(F)c1cccnc1-c1cccs1 | FC(F)(F)c1cc[c]nc1-c1cccs1 + [H] | 107.4 |
| 4-chlorophenyl | FC(F)(F)c1cccnc1-c1ccc(Cl)cc1 | FC(F)(F)c1cc[c]nc1-c1ccc(Cl)cc1 + [H] | 107.5 |
| amino | Nc1ncccc1C(F)(F)F | Nc1n[c]ccc1C(F)(F)F + [H] | 107.7 |
| H | 3-trifluoromethylpyridine (FC(F)(F)c1cccnc1) | FC(F)(F)c1cc[c]nc1 + [H] | 107.8 |
| acetamido | CC(=O)Nc1ncccc1C(F)(F)F | CC(=O)Nc1n[c]ccc1C(F)(F)F + [H] | 107.9 |
| acetyl | CC(=O)c1ncccc1C(F)(F)F | CC(=O)c1n[c]ccc1C(F)(F)F + [H] | 108.2 |
| bromo | FC(F)(F)c1cccnc1Br | FC(F)(F)c1cc[c]nc1Br + [H] | 108.7 |
| acetoxy | CC(=O)Oc1ncccc1C(F)(F)F | CC(=O)Oc1n[c]ccc1C(F)(F)F + [H] | 108.8 |
| cyano | N#Cc1ncccc1C(F)(F)F | N#Cc1n[c]ccc1C(F)(F)F + [H] | 108.9 |
| nitrooxy | O=[N+]([O-])Oc1ncccc1C(F)(F)F | O=[N+]([O-])Oc1n[c]ccc1C(F)(F)F + [H] | 109.2 |
| carboxy | O=C(O)c1ncccc1C(F)(F)F | O=C(O)c1n[c]ccc1C(F)(F)F + [H] | 109.6 |

| substituent | molecule | product | bond dissociation enthalpy (kcal/mol) |
| --- | --- | --- | --- |
| amino | CCC(=O)c1cccc(N)c1 | CCC(=O)c1c[c]cc(N)c1 + [H] | 112.6 |
| methyl | CCC(=O)c1cccc(C)c1 | CCC(=O)c1c[c]cc(C)c1 + [H] | 112.7 |
| ethyl | CCC(=O)c1cccc(CC)c1 | CCC(=O)c1c[c]cc(CC)c1 + [H] | 112.7 |
| cyclopropyl | CCC(=O)c1cccc(C2CC2)c1 | CCC(=O)c1c[c]cc(C2CC2)c1 + [H] | 112.7 |
| acetamido | CCC(=O)c1cccc(NC(C)=O)c1 | CCC(=O)c1c[c]cc(NC(C)=O)c1 + [H] | 112.8 |
| vinyl | C=Cc1cccc(C(=O)CC)c1 | C=Cc1c[c]cc(C(=O)CC)c1 + [H] | 112.8 |
| methylthio | CCC(=O)c1cccc(SC)c1 | CCC(=O)c1c[c]cc(SC)c1 + [H] | 112.8 |
| mercapto | CCC(=O)c1cccc(S)c1 | CCC(=O)c1c[c]cc(S)c1 + [H] | 112.9 |
| acetyl | CCC(=O)c1cccc(C(C)=O)c1 | CCC(=O)c1c[c]cc(C(C)=O)c1 + [H] | 112.9 |
| carboxy | CCC(=O)c1cccc(C(=O)O)c1 | CCC(=O)c1c[c]cc(C(=O)O)c1 + [H] | 113.1 |
| formyl | CCC(=O)c1cccc(C=O)c1 | CCC(=O)c1c[c]cc(C=O)c1 + [H] | 113.1 |
| trifluoromethyl | CCC(=O)c1cccc(C(F)(F)F)c1 | CCC(=O)c1c[c]cc(C(F)(F)F)c1 + [H] | 113.3 |

Deprotonation enthalpy:

| substituent | molecule | product | deprotonation enthalpy (kcal/mol) |
| --- | --- | --- | --- |
| dihydroxyboryl | CC(=O)OCC(=O)C(=O)CB(O)O | CC(=O)O[CH-]C(=O)C(=O)CB(O)O | 331.8 |
| carbamoyl | CC(=O)OCC(=O)C(=O)CC(N)=O | CC(=O)O[CH-]C(=O)C(=O)CC(N)=O | 334.4 |
| 4-fluorophenyl | CC(=O)OCC(=O)C(=O)Cc1ccc(F)cc1 | CC(=O)O[CH-]C(=O)C(=O)Cc1ccc(F)cc1 | 342.0 |
| ethynyl | C#CCC(=O)C(=O)COC(C)=O | C#CCC(=O)C(=O)[CH-]OC(C)=O | 343.1 |
| H | CC(=O)OCC(=O)C(C)=O | CC(=O)O[CH-]C(=O)C(C)=O | 345.1 |
| propynyl | CC#CCC(=O)C(=O)COC(C)=O | CC#CCC(=O)C(=O)[CH-]OC(C)=O | 347.0 |